Calculated conformers (isolated molecules, atoms numbered as in the SMILES, hydrogens last, ±0.4 kJ/mol)

**NCCS(=O)(=O)O**

| conformer | shape | relative energy (kJ/mol) |
| --- | --- | --- |
| 1 | H8-N1-C2-C3 -82°; N1-C2-C3-S4 -61°; C2-C3-S4-O5 -49°; C3-S4-O7-H14 -46°; hydrogen bond O7-H···N1 1.77 Å | 0.00 |
| 2 | H8-N1-C2-C3 -67°; N1-C2-C3-S4 77°; C2-C3-S4-O5 -45°; C3-S4-O7-H14 105°; hydrogen bond N1-H···O5 2.26 Å | 22.11 |
| 3 | H8-N1-C2-C3 65°; N1-C2-C3-S4 -79°; C2-C3-S4-O5 60°; C3-S4-O7-H14 109°; hydrogen bond N1-H···O5 2.29 Å | 23.05 |
| 4 | H8-N1-C2-C3 -54°; N1-C2-C3-S4 72°; C2-C3-S4-O5 -43°; C3-S4-O7-H14 -113°; hydrogen bond N1-H···O5 2.28 Å | 23.55 |
| 5 | H8-N1-C2-C3 63°; N1-C2-C3-S4 73°; C2-C3-S4-O5 -48°; C3-S4-O7-H14 105°; hydrogen bond N1-H···O5 2.29 Å | 23.57 |

**O=S(=O)(COC(F)(F)F)c1n[nH]c([C@@H](F)CCc2cccnc2)n1**

| conformer | shape | relative energy (kJ/mol) |
| --- | --- | --- |
| 1 | O1-S2-C4-O5 -49°; S2-C4-O5-C6 -167°; C4-O5-C6-F7 -178°; O1-S2-C10-N11 -28°; N12-C13-C14-F15 -6° | 0.00 |
| 2 | O1-S2-C4-O5 172°; S2-C4-O5-C6 166°; C4-O5-C6-F7 57°; O1-S2-C10-N11 102°; N12-C13-C14-F15 -45° | 10.51 |
| 3 | O1-S2-C4-O5 178°; S2-C4-O5-C6 123°; C4-O5-C6-F7 -61°; O1-S2-C10-N11 -142°; N12-C13-C14-F15 1° | 12.06 |
| 4 | O1-S2-C4-O5 -55°; S2-C4-O5-C6 -177°; C4-O5-C6-F7 58°; O1-S2-C10-N11 -21°; N12-C13-C14-F15 0° | 12.24 |
| 5 | O1-S2-C4-O5 51°; S2-C4-O5-C6 158°; C4-O5-C6-F7 177°; O1-S2-C10-N11 17°; N12-C13-C14-F15 0° | 15.44 |